# Reaction energies (computed, gas phase, 298.15 K, from a machine-learned potential, ±0.8 kcal/mol)

| reaction | type | heat of reaction (kcal/mol) |
| --- | --- | --- |
| COC(=O)COP(=O)(O)OP(=O)(O)O + water, O → methanol, CO + O=C(O)COP(=O)(O)OP(=O)(O)O | hydrolysis of the C(=O)-O bond | 5.9 |
| COC(=O)COP(=O)(O)OP(=O)(O)O + methane, C → CCOP(=O)(O)OP(=O)(O)O + methyl formate, COC=O | exchange of groups with methane | 7.4 |
| COC(=O)COP(=O)(O)OP(=O)(O)O + chlorine, ClCl → COC(=O)C(Cl)OP(=O)(O)OP(=O)(O)O + hydrogen chloride, Cl | chlorination of a saturated carbon | -21.0 |
| COC(=O)COP(=O)(O)OP(=O)(O)O + methane, C → methyl acetate, COC(C)=O + COP(=O)(O)OP(=O)(O)O | exchange of groups with methane | 4.2 |
| COC(=O)COP(=O)(O)OP(=O)(O)O + water, O → COC(=O)CO + O=P(O)(O)OP(=O)(O)O | hydrolysis of the phosphate | 1.9 |
| COC(=O)COP(=O)(O)OP(=O)(O)O + chlorine, ClCl → O=C(COP(=O)(O)OP(=O)(O)O)OCCl + hydrogen chloride, Cl | chlorination of a saturated carbon | -24.2 |
| COCOP(=O)(O)OP(=O)(O)O + water, O → COCO + O=P(O)(O)OP(=O)(O)O | hydrolysis of the phosphate | 1.1 |
| COCOP(=O)(O)OP(=O)(O)O + chlorine, ClCl → COC(Cl)OP(=O)(O)OP(=O)(O)O + hydrogen chloride, Cl | chlorination of a saturated carbon | -25.6 |
| COCOP(=O)(O)OP(=O)(O)O + chlorine, ClCl → O=P(O)(O)OP(=O)(O)OCOCCl + hydrogen chloride, Cl | chlorination of a saturated carbon | -27.6 |
| COP(=O)(O)OP(=O)(O)O + chlorine, ClCl → O=P(O)(O)OP(=O)(O)OCCl + hydrogen chloride, Cl | chlorination of a saturated carbon | -27.9 |
| COP(=O)(O)OP(=O)(O)O + water, O → methanol, CO + O=P(O)(O)OP(=O)(O)O | hydrolysis of the phosphate | 3.1 |